Bonds broken and formed, computed (isolated molecules, 298.15 K, bond dissociation enthalpies in kJ/mol, ±1.9 kJ/mol)

[SiH3]CCCCl + bromine, BrBr → [SiH3]CBr + ClCCBr: ΔH -22 kJ/mol
  broken: C-C in [SiH3]CCCCl 361, Br-Br in bromine, BrBr 192
  formed: C-Br in [SiH3]CBr 282, C-Br in ClCCBr 293

C#CCC(CF)=NC + hydrogen, [H][H] → C#CCC(C)=NC + hydrogen fluoride, F: ΔH -101 kJ/mol
  broken: C-F in C#CCC(CF)=NC 418, H-H in hydrogen, [H][H] 435
  formed: C-H in C#CCC(C)=NC 384, F-H in hydrogen fluoride, F 570